## Electron affinities of radicals (calculated, gas phase, 298.15 K, machine-learned potential, ±0.02 eV)

radical,anion,electron affinity (eV)
COC1CCCC1[S],COC1CCCC1[S-],2.251
C=C=CCC[O],C=C=CCC[O-],2.062
Cc1nc(C([O])=O)co1,Cc1nc(C(=O)[O-])co1,3.588
N#CN1CCOC([S])C1,N#CN1CCOC([S-])C1,2.781
N#C[CH]C(O)C[N+](=O)[O-],N#C[CH-]C(O)C[N+](=O)[O-],2.430
N#CCC([O])C[N+](=O)[O-],N#CCC([O-])C[N+](=O)[O-],3.370
O=COC(=O)[C]1CCS1,O=COC(=O)[C-]1CCS1,2.059
CC1CCCC1[N]O,CC1CCCC1[N-]O,0.371
CC1CCCC1N[O],CC1CCCC1N[O-],0.538
[C]#Cc1ncn[nH]1,[C-]#Cc1ncn[nH]1,3.765
C#CC1=NC=N[N]1,C#Cc1ncn[n-]1,3.569
[NH]C(=O)CC=C=CC=O,[NH-]C(=O)CC=C=CC=O,3.366
NC(=O)[CH]C=C=CC=O,NC(=O)[CH-]C=C=CC=O,2.170
[O]CC1CCN(S)CC1,[O-]CC1CCN(S)CC1,2.071
OCC1CCN([S])CC1,OCC1CCN([S-])CC1,1.437
C[C](C)C(=O)C=CCO,C[C-](C)C(=O)C=CCO,2.108
CC(C)C(=O)C=CC[O],CC(C)C(=O)C=CC[O-],2.392
[CH2]C(=O)C=CC[SiH3],[CH2-]C(=O)C=CC[SiH3],2.059